Electron affinities of radicals (calculated, isolated molecules, 298.15 K, from a machine-learned potential, ±2 kJ/mol)

radical,anion,electron affinity (kJ/mol)
C=Cc1cncc([NH])c1,C=Cc1cncc([NH-])c1,191.6
NC([CH]C(=O)O)Cc1ccccc1,NC([CH-]C(=O)O)Cc1ccccc1,193.8
CC(C)(C)C1=NC(C2CC2)=C[N]1,CC(C)(C)c1nc(C2CC2)c[n-]1,227.0
[CH2]C(=O)ONC(=O)NC1CC1,[CH2-]C(=O)ONC(=O)NC1CC1,249.1
CC(=O)O[N]C(=O)NC1CC1,CC(=O)O[N-]C(=O)NC1CC1,265.5
CC(=O)ONC(=O)[N]C1CC1,CC(=O)ONC(=O)[N-]C1CC1,269.4
[C]#CCCc1cccc(C(F)(F)F)c1,[C-]#CCCc1cccc(C(F)(F)F)c1,313.0
CC(C)(C)c1ccc2c(c1)[N]C(C(F)(F)F)=N2,CC(C)(C)c1ccc2nc(C(F)(F)F)[n-]c2c1,349.1
NC(CC([O])=O)Cc1ccccc1,NC(CC(=O)[O-])Cc1ccccc1,355.7
Cc1cccc(OP([O])(=O)O)c1,Cc1cccc(OP(=O)([O-])O)c1,444.0